Geometry of CN[C@@H](C(=O)[C@H]1CCC[C@@H]2CC[C@@H]2C1)c1ccccc1S(N)(=O)=O, C18H26N2O3S, computed (gas phase, Å, at the energy minimum):

50
CN[C@@H](C(=O)[C@H]1CCC[C@@H]2CC[C@@H]2C1)c1ccccc1S(N)(=O)=O C18H26N2O3S
C 0.0847 2.5619 -1.9239
N 0.1755 1.5301 -0.9031
C -1.0583 0.7924 -0.7050
C -0.8567 -0.4861 0.1146
O -1.8251 -0.9954 0.6488
C 0.5062 -1.1346 0.1229
C 0.6181 -2.1025 1.2966
C 2.0331 -2.5697 1.6119
C 2.7356 -3.3695 0.5186
C 3.1562 -2.6103 -0.7320
C 3.7968 -1.2044 -0.6198
C 2.9669 -0.7528 -1.8438
C 2.1060 -2.0364 -1.7276
C 0.6789 -1.8164 -1.2504
C -2.2396 1.6259 -0.2252
C -3.1800 2.0027 -1.1854
C -4.2453 2.8455 -0.8924
C -4.3943 3.3478 0.3921
C -3.4796 2.9883 1.3720
C -2.4193 2.1335 1.0735
S -1.3899 1.7069 2.4565
N -2.0418 0.3855 3.1463
O -0.1131 1.3087 1.9444
O -1.4988 2.7553 3.4150
H -0.1373 2.0957 -2.8851
H 1.0488 3.0584 -2.0085
H -0.6816 3.3212 -1.7309
H 0.4658 1.9226 -0.0166
H -1.3503 0.4196 -1.6945
H 1.2386 -0.3333 0.2158
H -0.0241 -2.9661 1.1058
H 0.2177 -1.6092 2.1844
H 2.6442 -1.7084 1.8906
H 1.9823 -3.1975 2.5041
H 3.6346 -3.8140 0.9544
H 2.0980 -4.2093 0.2220
H 3.8277 -3.2575 -1.3001
H 4.8802 -1.1590 -0.7138
H 3.5090 -0.6754 0.2865
H 3.5500 -0.7277 -2.7626
H 2.4223 0.1851 -1.7399
H 2.0460 -2.6097 -2.6543
H 0.1433 -2.7696 -1.2155
H 0.1889 -1.2148 -2.0219
H -3.0650 1.6259 -2.1935
H -4.9481 3.1126 -1.6687
H -5.2093 4.0146 0.6329
H -3.5681 3.3764 2.3765
H -2.8987 0.6011 3.6355
H -2.1313 -0.3881 2.4929

Rotational constants (GHz): 0.430, 0.152, 0.132